Effects of one substituent (computed, isolated molecules, 298.15 K, ±2 kJ/mol)

Bond dissociation enthalpy:

| substituent | molecule | product | bond dissociation enthalpy (kJ/mol) |
| --- | --- | --- | --- |
| 4-nitrophenyl | O=[N+]([O-])c1ccc(-c2cnc[nH]2)cc1 | O=[N+]([O-])c1ccc(-c2[c]nc[nH]2)cc1 + [H] | 489.4 |
| methoxymethyl | COCc1cnc[nH]1 | COCc1[c]nc[nH]1 + [H] | 491.4 |
| propargyl | C#CCc1cnc[nH]1 | C#CCc1[c]nc[nH]1 + [H] | 491.4 |
| vinyl | C=Cc1cnc[nH]1 | C=Cc1[c]nc[nH]1 + [H] | 491.4 |
| 2-furyl | c1coc(-c2cnc[nH]2)c1 | [c]1nc[nH]c1-c1ccco1 + [H] | 491.9 |

| substituent | molecule | product | bond dissociation enthalpy (kJ/mol) |
| --- | --- | --- | --- |
| cyclopropyl | CCc1cc(C2CC2)[nH]n1 | CCc1[c]c(C2CC2)[nH]n1 + [H] | 501.3 |
| benzyl | CCc1cc(Cc2ccccc2)[nH]n1 | CCc1[c]c(Cc2ccccc2)[nH]n1 + [H] | 501.9 |
| aminomethyl | CCc1cc(CN)[nH]n1 | CCc1[c]c(CN)[nH]n1 + [H] | 502.0 |
| acetamido | CCc1cc(NC(C)=O)[nH]n1 | CCc1[c]c(NC(C)=O)[nH]n1 + [H] | 503.3 |
| 2-thienyl | CCc1cc(-c2cccs2)[nH]n1 | CCc1[c]c(-c2cccs2)[nH]n1 + [H] | 503.5 |

Hydrolysis of the C(=O)-O bond with O:

| substituent | molecule | product | reaction enthalpy (kJ/mol) |
| --- | --- | --- | --- |
| carboxy | C=CCOC(=O)C(N)C(=O)O | C=CCO + NC(C(=O)O)C(=O)O | 9.0 |
| benzyl | C=CCOC(=O)C(N)Cc1ccccc1 | C=CCO + NC(Cc1ccccc1)C(=O)O | 15.8 |
| ethyl | C=CCOC(=O)C(N)CC | C=CCO + CCC(N)C(=O)O | 16.7 |
| vinyl | C=CCOC(=O)C(N)C=C | C=CC(N)C(=O)O + C=CCO | 17.8 |
| dimethylamino | C=CCOC(=O)C(N)N(C)C | C=CCO + CN(C)C(N)C(=O)O | 18.0 |